**Bonds broken and formed, calculated (gas phase, 298.15 K, bond dissociation enthalpies in kcal/mol, ±0.6 kcal/mol)**

C#CCCSSCc1ccc(OC)cc1 + [H][H] → C#C + CCSSCc1ccc(OC)cc1; broken C-C in C#CCCSSCc1ccc(OC)cc1 124.7, H-H in [H][H] 104.1; formed C-H in C#C 133.2, C-H in CCSSCc1ccc(OC)cc1 100.7; ΔH 228.8 - 233.9 = -5.1 kcal/mol